Computed deprotonation enthalpies (isolated molecules, 298.15 K, machine-learned potential, ±0.019 eV)

C=CCC#CCS:

| ion formed | atom | deprotonation enthalpy (eV) |
| --- | --- | --- |
| C=CCC#CC[S-] | S | 15.120 |

O=CCC(=O)NCCO:

| ion formed | atom | deprotonation enthalpy (eV) |
| --- | --- | --- |
| O=C[CH-]C(=O)NCCO | C | 14.306 |
| O=CCC(=O)[N-]CCO | N | 14.889 |
| O=CCC(=O)NCC[O-] | O | 15.520 |

O=C(F)CCO:

| ion formed | atom | deprotonation enthalpy (eV) |
| --- | --- | --- |
| O=C(F)[CH-]CO | C | 15.333 |
| O=C(F)CC[O-] | O | 15.920 |

SN1CCC(Br)C1:

| ion formed | atom | deprotonation enthalpy (eV) |
| --- | --- | --- |
| [S-]N1CCC(Br)C1 | S | 15.033 |

N#CCC#CCN:

| ion formed | atom | deprotonation enthalpy (eV) |
| --- | --- | --- |
| N#C[CH-]C#CCN | C | 15.167 |
| N#CCC#CC[NH-] | N | 16.740 |

C=C(C)C(N)C(=O)O:

| ion formed | atom | deprotonation enthalpy (eV) |
| --- | --- | --- |
| C=C(C)C(N)C(=O)[O-] | O | 14.673 |
| C=C(C)[C-](N)C(=O)O | C | 15.413 |